Computed isomers (gas phase, 298.15 K, ±1.1 kJ/mol)

**C11H11FO**

{"isomer": "CC(=O)c1cccc(/C=C\\CF)c1", "enthalpy_above_the_lowest_of_these_kj_per_mol": 6.7}
{"isomer": "CC(=O)c1cccc(/C=C/CF)c1", "enthalpy_above_the_lowest_of_these_kj_per_mol": 0.0}

**C13H21BO4**

{"isomer": "O=C(OC1(B(O)O)CCC1)[C@@H]1C[C@@H]2CCC[C@@H]2C1", "enthalpy_above_the_lowest_of_these_kj_per_mol": 0.0}
{"isomer": "O=C(OC1(B(O)O)CCC1)[C@H]1C[C@@H]2CCC[C@@H]2C1", "enthalpy_above_the_lowest_of_these_kj_per_mol": 3.8}